## Proton affinities, computed (isolated molecules, 298.15 K, ±0.5 kcal/mol)

### NCOCC(F)(F)F

| ion formed | atom | proton affinity (kcal/mol) |
| --- | --- | --- |
| [NH3+]COCC(F)(F)F | N | 209.9 |

### SC1CS1

| ion formed | atom | proton affinity (kcal/mol) |
| --- | --- | --- |
| SC1C[SH+]1 | S | 194.8 |
| [SH2+]C1CS1 | S | 182.7 |

### C=Cc1ccc(C#N)o1

| ion formed | atom | proton affinity (kcal/mol) |
| --- | --- | --- |
| C=Cc1ccc(C#[NH+])o1 | N | 193.2 |